**Enthalpies of homolysis, computed (gas phase, 298.15 K, machine-learned potential, ±0.6 kcal/mol)**

CC(=O)OC(CN)C[Si](C)(C)C

{"bond": "C-C", "radicals_formed": "[CH3] + C[Si](C)(C)CC(CN)O[C]=O", "enthalpy_of_homolysis_kcal_per_mol": 93.7}
{"bond": "C-O", "radicals_formed": "C[C]=O + C[Si](C)(C)CC([O])CN", "enthalpy_of_homolysis_kcal_per_mol": 100.4}
{"bond": "C-O", "radicals_formed": "CC([O])=O + C[Si](C)(C)C[CH]CN", "enthalpy_of_homolysis_kcal_per_mol": 89.4}
{"bond": "C-C", "radicals_formed": "CC(=O)O[CH]C[Si](C)(C)C + [CH2]N", "enthalpy_of_homolysis_kcal_per_mol": 80.6}
{"bond": "C-N", "radicals_formed": "[CH2]C(C[Si](C)(C)C)OC(C)=O + [NH2]", "enthalpy_of_homolysis_kcal_per_mol": 86.9}
{"bond": "C-C", "radicals_formed": "CC(=O)O[CH]CN + [CH2][Si](C)(C)C", "enthalpy_of_homolysis_kcal_per_mol": 88.7}
{"bond": "C-Si", "radicals_formed": "[CH2]C(CN)OC(C)=O + C[Si](C)C", "enthalpy_of_homolysis_kcal_per_mol": 92.3}
{"bond": "C-Si", "radicals_formed": "CC(=O)OC(CN)C[Si](C)C + [CH3]", "enthalpy_of_homolysis_kcal_per_mol": 92.5}
{"bond": "C-H", "radicals_formed": "[CH2]C(=O)OC(CN)C[Si](C)(C)C + [H]", "enthalpy_of_homolysis_kcal_per_mol": 98.3}
{"bond": "C-H", "radicals_formed": "CC(=O)O[C](CN)C[Si](C)(C)C + [H]", "enthalpy_of_homolysis_kcal_per_mol": 98.4}
{"bond": "C-H", "radicals_formed": "CC(=O)OC([CH]N)C[Si](C)(C)C + [H]", "enthalpy_of_homolysis_kcal_per_mol": 89.8}
{"bond": "N-H", "radicals_formed": "CC(=O)OC(C[NH])C[Si](C)(C)C + [H]", "enthalpy_of_homolysis_kcal_per_mol": 101.1}
{"bond": "C-H", "radicals_formed": "CC(=O)OC([CH][Si](C)(C)C)CN + [H]", "enthalpy_of_homolysis_kcal_per_mol": 97.8}
{"bond": "C-H", "radicals_formed": "[CH2][Si](C)(C)CC(CN)OC(C)=O + [H]", "enthalpy_of_homolysis_kcal_per_mol": 100.9}

CC(=O)NC1CCCC(C(C)(C)C)C1

{"bond": "C-C", "radicals_formed": "[CH3] + CC(C)(C)C1CCCC(N[C]=O)C1", "enthalpy_of_homolysis_kcal_per_mol": 87.9}
{"bond": "C-N", "radicals_formed": "C[C]=O + CC(C)(C)C1CCCC([NH])C1", "enthalpy_of_homolysis_kcal_per_mol": 97.0}
{"bond": "C-N", "radicals_formed": "CC([NH])=O + CC(C)(C)C1C[CH]CCC1", "enthalpy_of_homolysis_kcal_per_mol": 96.9}
{"bond": "C-C", "radicals_formed": "CC(=O)NC1C[CH]CCC1 + C[C](C)C", "enthalpy_of_homolysis_kcal_per_mol": 83.5}
{"bond": "C-C", "radicals_formed": "C[C](C)C1CCCC(NC(C)=O)C1 + [CH3]", "enthalpy_of_homolysis_kcal_per_mol": 85.8}
{"bond": "C-H", "radicals_formed": "[CH2]C(=O)NC1CCCC(C(C)(C)C)C1 + [H]", "enthalpy_of_homolysis_kcal_per_mol": 98.4}
{"bond": "N-H", "radicals_formed": "CC(=O)[N]C1CCCC(C(C)(C)C)C1 + [H]", "enthalpy_of_homolysis_kcal_per_mol": 107.3}
{"bond": "C-H", "radicals_formed": "CC(=O)N[C]1CCCC(C(C)(C)C)C1 + [H]", "enthalpy_of_homolysis_kcal_per_mol": 95.8}
{"bond": "C-H", "radicals_formed": "CC(=O)NC1[CH]CCC(C(C)(C)C)C1 + [H]", "enthalpy_of_homolysis_kcal_per_mol": 99.5}
{"bond": "C-H", "radicals_formed": "CC(=O)NC1C[CH]CC(C(C)(C)C)C1 + [H]", "enthalpy_of_homolysis_kcal_per_mol": 98.8}
{"bond": "C-H", "radicals_formed": "CC(=O)NC1CC[CH]C(C(C)(C)C)C1 + [H]", "enthalpy_of_homolysis_kcal_per_mol": 98.6}
{"bond": "C-H", "radicals_formed": "CC(=O)NC1CCC[C](C(C)(C)C)C1 + [H]", "enthalpy_of_homolysis_kcal_per_mol": 96.9}
{"bond": "C-H", "radicals_formed": "[CH2]C(C)(C)C1CCCC(NC(C)=O)C1 + [H]", "enthalpy_of_homolysis_kcal_per_mol": 101.6}
{"bond": "C-H", "radicals_formed": "CC(=O)NC1[CH]C(C(C)(C)C)CCC1 + [H]", "enthalpy_of_homolysis_kcal_per_mol": 99.1}